Heats of reaction, calculated (isolated molecules, 298.15 K, from a machine-learned potential, ±0.5 kcal/mol):

{"reaction": "CC(=O)C=C(O)Cl + O ⇌ CC(=O)CC(O)(O)Cl", "type": "addition of water to the C=C bond", "delta_h_kcal_per_mol": -10.1, "gibbs_energy_of_reaction_kcal_per_mol": 1.3}
{"reaction": "CC(=O)C=C(O)Cl + [H][H] ⇌ CC(=O)CC(O)Cl", "type": "hydrogenation of the C=C bond", "delta_h_kcal_per_mol": -19.0, "gibbs_energy_of_reaction_kcal_per_mol": -10.4}
{"reaction": "CC(=O)OC=C(C)O + Br ⇌ CC(=O)OC(Br)C(C)O", "type": "addition of hydrogen bromide to the C=C bond", "delta_h_kcal_per_mol": -12.8, "gibbs_energy_of_reaction_kcal_per_mol": -1.7}
{"reaction": "CC(=O)OC=C(C)O + O ⇌ CC(=O)OC(O)C(C)O", "type": "addition of water to the C=C bond", "delta_h_kcal_per_mol": -14.9, "gibbs_energy_of_reaction_kcal_per_mol": -2.8}